## Computed bonds broken and formed (isolated molecules, 298.15 K, bond dissociation enthalpies in kJ/mol, from a machine-learned potential, ±2 kJ/mol)

CSc1cnc(F)nc1 + Br → Fc1ncc(Br)cn1 + CS; broken C-S in CSc1cnc(F)nc1 366.9, Br-H in Br 364.7; formed C-Br in Fc1ncc(Br)cn1 345.8, S-H in CS 360.3; ΔH 731.6 - 706.1 = 25.5 kJ/mol

CSc1cnc(NC(C)=O)nc1 + Cl → CSc1cnc(Cl)nc1 + CC(N)=O; broken C-N in CSc1cnc(NC(C)=O)nc1 470.7, Cl-H in Cl 431.1; formed C-Cl in CSc1cnc(Cl)nc1 392.7, N-H in CC(N)=O 466.9; ΔH 901.8 - 859.6 = 42.2 kJ/mol

CSc1cnc([N+](=O)[O-])nc1 + ClCl → Cl + O=[N+]([O-])c1ncc(SCCl)cn1; broken H-C in CSc1cnc([N+](=O)[O-])nc1 399.0, Cl-Cl in ClCl 242.0; formed H-Cl in Cl 431.1, C-Cl in O=[N+]([O-])c1ncc(SCCl)cn1 315.4; ΔH 641.0 - 746.5 = -105.5 kJ/mol

CSc1cncnc1 + C → Cc1cncnc1 + CS; broken C-S in CSc1cncnc1 363.8, C-H in C 438.0; formed C-C in Cc1cncnc1 439.7, S-H in CS 360.3; ΔH 801.8 - 800.0 = 1.8 kJ/mol

CSc1ncc(Br)cn1 + CCl → C + ClCSc1ncc(Br)cn1; broken H-C in CSc1ncc(Br)cn1 397.9, C-Cl in CCl 349.7; formed H-C in C 438.0, C-Cl in ClCSc1ncc(Br)cn1 315.9; ΔH 747.6 - 753.9 = -6.3 kJ/mol